**Deprotonation enthalpies, calculated (isolated molecules, 298.15 K, ±0.5 kcal/mol)**

**NCC=CC=C=O**

| ion formed | atom | deprotonation enthalpy (kcal/mol) |
| --- | --- | --- |
| [NH-]CC=CC=C=O | N | 390.5 |

**CCNC(=O)OCBr**

| ion formed | atom | deprotonation enthalpy (kcal/mol) |
| --- | --- | --- |
| CC[N-]C(=O)OCBr | N | 350.1 |

**O=CCC=CC(F)(F)F**

| ion formed | atom | deprotonation enthalpy (kcal/mol) |
| --- | --- | --- |
| O=C[CH-]C=CC(F)(F)F | C | 336.4 |